## Calculated conformers (gas phase, atoms numbered as in the SMILES, hydrogens last, ±0.1 kcal/mol)

### CC(=O)OC/C=C\c1cccc(S(C)(=O)=O)c1

conformer,shape,energy above the lowest (kcal/mol)
1,C1-C2-O4-C5 -175°; C2-O4-C5-C6 155°; O4-C5-C6-C7 -96°; C6-C7-C8-C9 -141°; C11-C12-S13-C14 91°,0.00
2,C1-C2-O4-C5 -179°; C2-O4-C5-C6 155°; O4-C5-C6-C7 -95°; C6-C7-C8-C9 -142°; C11-C12-S13-C14 88°,0.50
3,C1-C2-O4-C5 173°; C2-O4-C5-C6 178°; O4-C5-C6-C7 94°; C6-C7-C8-C9 139°; C11-C12-S13-C14 84°,2.07
4,C1-C2-O4-C5 -179°; C2-O4-C5-C6 83°; O4-C5-C6-C7 -134°; C6-C7-C8-C9 -146°; C11-C12-S13-C14 -118°,2.74
5,C1-C2-O4-C5 177°; C2-O4-C5-C6 -86°; O4-C5-C6-C7 138°; C6-C7-C8-C9 -48°; C11-C12-S13-C14 -89°,3.21

### CC(=O)OC/C=C/c1cccc([N+](=O)[O-])c1

conformer,shape,energy above the lowest (kcal/mol)
1,C1-C2-O4-C5 -180°; C2-O4-C5-C6 77°; O4-C5-C6-C7 116°; C6-C7-C8-C9 -6°; C11-C12-N13-O14 0°,0.00
2,C1-C2-O4-C5 -178°; C2-O4-C5-C6 83°; O4-C5-C6-C7 -111°; C6-C7-C8-C9 -163°; C11-C12-N13-O14 180°,0.00
3,C1-C2-O4-C5 -180°; C2-O4-C5-C6 -179°; O4-C5-C6-C7 0°; C6-C7-C8-C9 -168°; C11-C12-N13-O14 1°,0.45
4,C1-C2-O4-C5 180°; C2-O4-C5-C6 -176°; O4-C5-C6-C7 -124°; C6-C7-C8-C9 -167°; C11-C12-N13-O14 2°,0.48